Calculated conformers (gas phase, atoms numbered as in the SMILES, hydrogens last, from a machine-learned potential, ±0.1 kcal/mol)

C#CC=C=CC[S@@](C)=O:

conformer  shape                                 energy above the lowest (kcal/mol)
1          C4-C5-C6-S7 118°; C5-C6-S7-C8 -63°    0.00
2          C4-C5-C6-S7 -103°; C5-C6-S7-C8 74°    0.38
3          C4-C5-C6-S7 -112°; C5-C6-S7-C8 73°    1.12
4          C4-C5-C6-S7 -117°; C5-C6-S7-C8 -173°  1.19
5          C4-C5-C6-S7 90°; C5-C6-S7-C8 64°      1.59

C#CC=C=CC[Si](C)(C)C:

conformer  shape                                  energy above the lowest (kcal/mol)
1          C4-C5-C6-Si7 -94°; C5-C6-Si7-C8 -174°  0.00
2          C4-C5-C6-Si7 103°; C5-C6-Si7-C8 56°    0.52

C#CC=C=CCc1ccc([N+](=O)[O-])cc1:

conformer  shape                                                     energy above the lowest (kcal/mol)
1          C4-C5-C6-C7 0°; C5-C6-C7-C8 -102°; C9-C10-N11-O12 -180°   0.00
2          C4-C5-C6-C7 -112°; C5-C6-C7-C8 57°; C9-C10-N11-O12 -178°  0.25
3          C4-C5-C6-C7 110°; C5-C6-C7-C8 -61°; C9-C10-N11-O12 178°   0.26
4          C4-C5-C6-C7 122°; C5-C6-C7-C8 120°; C9-C10-N11-O12 -1°    0.67
5          C4-C5-C6-C7 119°; C5-C6-C7-C8 100°; C9-C10-N11-O12 179°   0.71

C#CC=C=CCc1ccncc1:

conformer  shape                                 energy above the lowest (kcal/mol)
1          C4-C5-C6-C7 -113°; C5-C6-C7-C8 -125°  0.00
2          C4-C5-C6-C7 117°; C5-C6-C7-C8 -73°    0.37

C#CCC=C=CCC=O:

conformer  shape                                                  energy above the lowest (kcal/mol)
1          C2-C3-C4-C5 -122°; C5-C6-C7-C8 -129°; C6-C7-C8-O9 -4°  0.00
2          C2-C3-C4-C5 119°; C5-C6-C7-C8 104°; C6-C7-C8-O9 118°   0.22

C#CCC=C=CCS:

conformer  shape                                                   energy above the lowest (kcal/mol)
1          C2-C3-C4-C5 121°; C5-C6-C7-S8 118°; C6-C7-S8-H16 -60°   0.00
2          C2-C3-C4-C5 -124°; C5-C6-C7-S8 118°; C6-C7-S8-H16 -59°  0.01
3          C2-C3-C4-C5 124°; C5-C6-C7-S8 114°; C6-C7-S8-H16 65°    0.91
4          C2-C3-C4-C5 -122°; C5-C6-C7-S8 112°; C6-C7-S8-H16 65°   0.98
5          C2-C3-C4-C5 123°; C5-C6-C7-S8 115°; C6-C7-S8-H16 165°   1.13